# Geometry (calculated, isolated molecules, Å, at the energy minimum)

## O=C1C[C@H](C(F)(F)F)CN1Cl, C5H5ClF3NO

Rotational constants (GHz): 1.976, 0.539, 0.464

16
O=C1C[C@H](C(F)(F)F)CN1Cl
F -0.547 1.190 2.011
H 1.807 -1.168 0.497
N -0.718 -0.940 -1.328
Cl -1.982 -1.557 -2.257
H -1.712 0.504 -0.153
F 1.551 1.611 1.764
C 0.012 -1.797 -0.522
F 0.084 2.734 0.649
C 0.388 1.516 1.112
C -0.836 0.408 -0.799
C 0.474 0.516 -0.009
C 0.753 -0.911 0.464
H 1.268 0.857 -0.671
O 0.036 -2.996 -0.601
H 0.323 -1.099 1.449
H -0.903 1.132 -1.606

## COC/C=C/C=C/C=C/[SiH3], C8H14OSi

Rotational constants (GHz): 5.975, 0.238, 0.230

24
COC/C=C/C=C/C=C/[SiH3]
H -1.410 -0.809 0.844
C -1.826 -1.991 -0.930
C 2.803 3.474 2.317
H 2.363 3.554 3.306
H -5.222 -3.550 -1.623
C -2.886 -2.678 -0.457
H 0.410 0.866 1.092
H 2.547 3.286 -0.241
H 2.759 4.449 1.822
H -3.198 -2.469 0.564
C -0.027 -0.334 -0.669
H -1.483 -2.170 -1.945
C -1.084 -1.006 -0.172
H 3.622 2.019 0.349
Si -3.802 -3.927 -1.466
O 2.065 2.509 1.605
C 0.721 0.654 0.077
C 1.772 1.311 -0.431
H -3.170 -4.008 -2.799
H 0.293 -0.537 -1.687
H 3.852 3.177 2.412
C 2.569 2.332 0.306
H -3.765 -5.260 -0.829
H 2.096 1.108 -1.446

## COC/C=C/C=C\C=C\[SiH3], C8H14OSi

Rotational constants (GHz): 1.727, 0.361, 0.300

24
COC/C=C/C=C\C=C\[SiH3]
C 3.218 -1.474 2.188
H -1.009 -1.663 -2.304
H -3.343 2.304 -1.693
H 1.909 -3.283 0.899
C -1.743 0.182 -1.652
H -1.509 3.641 1.228
H 0.336 -0.277 0.140
H -2.494 0.179 -2.433
H 3.056 -2.383 2.774
C 2.079 -2.341 0.358
H 3.027 -2.460 -0.187
H 0.827 -2.892 -1.352
H 4.184 -1.551 1.681
C -2.611 2.361 -0.891
H -1.003 1.363 0.017
C -1.744 1.335 -0.774
H -3.879 3.965 0.951
H 3.230 -0.616 2.854
Si -2.592 3.824 0.241
C -0.895 -0.866 -1.577
O 2.174 -1.273 1.264
C 0.970 -2.112 -0.610
H -2.359 5.074 -0.512
C 0.171 -1.038 -0.610

## N[C@H]1C=C1c1cccs1, C7H7NS

Rotational constants (GHz): 3.402, 0.881, 0.730

16
N[C@H]1C=C1c1cccs1
H 1.412 -2.408 -2.512
H 0.566 -2.708 -0.290
C 2.022 -1.070 0.204
S 0.307 1.755 1.646
C -2.088 1.679 0.750
H -1.881 -0.163 -0.474
C -1.430 0.553 0.196
C 0.819 -0.553 0.212
H -1.507 3.314 2.103
H -3.120 1.933 0.563
C -1.267 2.418 1.557
C 0.986 -1.765 -0.628
H 1.339 -0.785 -2.369
H 3.049 -1.009 0.514
C -0.118 0.457 0.593
N 0.909 -1.650 -2.068